## Torsional energies of CC(C)(C)C=O (computed, gas phase, the rest relaxed at each angle, atoms numbered as in the SMILES, hydrogens last, machine-learned potential, ±0.4 kJ/mol)

C1-C2-C5-O6 angle (degrees): relative energy (kJ/mol)
0: 0.0
30: 3.0
60: 6.0
90: 2.9
120: 0.0
150: 2.6
180: 5.9
210: 2.6
240: 0.0
270: 2.9
300: 6.0
330: 3.0